Relaxed molecules, computed positions (Å). Atoms in the order of the SMILES, hydrogens last

{"atoms": ["N", "C", "C", "C", "C", "C", "C", "C", "O", "Cl", "C", "C", "H", "H", "H", "H", "H", "H", "H", "H", "H", "H", "H", "H"],
 "positions": [[-2.664, -2.837, -0.531], [-1.721, -1.89, -0.128], [-0.377, -2.244, 0.024], [0.547, -1.317, 0.48], [0.171, -0.012, 0.805], [1.191, 1.002, 1.256], [2.118, 1.505, 0.145], [1.448, 2.185, -1.038], [0.7, 1.359, -1.847], [0.443, 3.588, -0.43], [-1.174, 0.329, 0.661], [-2.109, -0.591, 0.2], [-3.491, -2.447, -0.949], [-2.288, -3.584, -1.09], [-0.061, -3.251, -0.214], [1.583, -1.615, 0.586], [0.681, 1.855, 1.703], [1.819, 0.563, 2.032], [2.689, 0.67, -0.271], [2.83, 2.211, 0.573], [2.186, 2.662, -1.676], [0.119, 0.827, -1.29], [-1.492, 1.336, 0.899], [-3.146, -0.3, 0.098]]}

SMILES: Nc1ccc(CC[C@@H](O)Cl)cc1


{"atoms": ["C", "C", "O", "C", "N", "C", "C", "C", "S", "H", "H", "H", "H", "H", "H", "H", "H", "H", "H", "H"],
 "positions": [[0.38, 2.413, 1.142], [0.436, 0.932, 0.889], [1.417, 0.261, 1.113], [-0.842, 0.313, 0.336], [-0.714, -1.056, -0.08], [-0.756, -2.033, 0.995], [-0.01, -1.405, -1.204], [0.551, -0.695, -2.204], [0.623, 1.057, -2.413], [1.251, 2.728, 1.707], [0.359, 2.928, 0.181], [-0.533, 2.679, 1.677], [-1.198, 0.933, -0.485], [-1.597, 0.363, 1.125], [-0.822, -3.032, 0.57], [0.127, -1.975, 1.635], [-1.645, -1.859, 1.598], [0.06, -2.481, -1.316], [0.966, -1.275, -3.016], [1.946, 1.202, -2.25]]}

SMILES: CC(=O)CN(C)/C=C\S


{"atoms": ["N", "C", "N", "C", "C", "C", "O", "H", "H", "H", "H", "H", "H", "H", "H", "H", "H"],
 "positions": [[0.782, 0.215, 1.764], [1.03, 0.58, 0.562], [2.276, 0.636, -0.014], [-0.101, 1.017, -0.332], [-0.805, -0.142, -1.049], [-1.737, -0.954, -0.159], [-1.074, -1.753, 0.795], [1.627, -0.076, 2.251], [3.016, 0.117, 0.422], [2.327, 0.696, -1.014], [0.288, 1.722, -1.069], [-0.824, 1.552, 0.285], [-0.07, -0.813, -1.503], [-1.404, 0.277, -1.86], [-2.446, -0.273, 0.328], [-2.316, -1.639, -0.778], [-0.57, -1.16, 1.371]]}

SMILES: N=C(N)CCCO